Geometry (calculated, gas phase, Å, at the energy minimum)

26
C9H13F2NS
C 0.364 -0.501 -0.633
C -1.880 -3.297 0.986
C 0.626 -1.567 2.663
H -0.347 4.170 -0.471
F -0.320 -1.141 3.537
H 2.098 -1.273 0.444
C 0.189 1.568 -2.472
H -0.373 -0.918 -1.320
H 0.762 2.137 -3.203
C 0.081 -1.516 1.252
H 0.295 0.659 1.219
H -1.222 1.940 -0.900
C -0.998 -2.484 1.109
H -1.344 0.152 0.716
S 1.420 0.644 -1.521
C -0.289 -0.106 0.712
C -0.652 2.518 -1.637
H 0.948 -2.564 2.962
H -1.375 3.000 -2.296
H -2.660 -4.009 0.882
H 0.894 3.114 -0.461
N 0.196 3.548 -1.053
H -0.440 0.855 -3.004
H 1.218 -2.581 -0.398
F 1.684 -0.724 2.787
C 1.125 -1.622 0.102

Structure: C#C[C@@]1(C(F)F)C[C@H](SCCN)C1

26
C9H13F2NS
H -1.938 -1.047 1.164
F 1.624 -2.492 0.490
C -0.518 -1.865 -0.286
H 0.079 4.280 -0.809
H -0.646 0.117 -1.212
C -0.885 -1.320 1.125
F 0.091 -4.037 0.397
H 1.613 1.814 -0.524
C 0.735 2.547 1.294
H 0.405 3.493 1.726
C 1.255 2.765 -0.125
S -0.706 1.459 1.392
C 0.022 -0.098 0.874
C 0.557 -2.932 -0.233
H 0.994 -0.211 1.349
H 2.123 3.425 -0.078
H 1.038 -0.454 -1.119
H -0.564 2.809 -1.020
H 1.520 2.142 1.936
N 0.304 3.329 -1.069
H -0.639 -1.957 1.970
H -3.314 -3.042 -2.440
C -2.515 -2.708 -1.826
C 0.065 -0.463 -0.631
C -1.612 -2.333 -1.122
H 0.913 -3.222 -1.221

Structure: C#C[C@@]1(C(F)F)C[C@@H](SCCN)C1

26
C8H16N2
N -1.820 1.008 0.558
H 1.637 1.520 -3.079
C -0.018 0.686 -1.021
H -1.972 -1.632 0.157
H 2.104 0.834 -0.714
H -0.820 -2.822 0.774
C -0.414 0.621 0.459
H 1.069 -0.108 -3.439
C -0.214 -0.783 1.078
C -0.685 -0.823 2.529
C -0.913 -1.864 0.264
H -0.731 0.073 -1.574
H 0.862 -0.971 1.071
H -0.483 -1.976 -0.730
C 1.409 0.262 -1.333
H -1.772 -0.750 2.587
H -2.082 1.165 1.522
H -0.245 -0.020 3.122
C 1.740 0.471 -2.804
H -0.400 -1.770 2.984
H -1.970 1.881 0.067
C 0.455 1.573 1.201
H 2.761 0.164 -3.027
N 1.112 2.331 1.779
H -0.162 1.717 -1.357
H 1.550 -0.789 -1.075

Structure: CCC[C@](N)(C#N)C(C)C

30
C12H14O3S
H 1.901 1.461 3.800
C -0.430 -1.238 2.095
C -0.340 -1.783 -0.359
H 0.346 -2.587 -0.134
H 2.564 1.755 0.072
H -2.093 0.677 1.156
H 1.383 3.091 -0.089
C 2.191 1.253 2.771
O 0.353 -0.125 2.591
H -1.291 -1.254 2.758
H -0.309 -2.177 -2.463
C -2.068 0.307 -0.945
H -2.741 1.114 -1.196
S 2.558 -1.261 1.657
O -1.991 -0.173 -3.226
C -0.706 -1.546 -1.684
C -1.510 -0.971 -4.291
C 1.613 2.159 0.418
H -0.423 -0.913 -4.366
C 1.661 -0.086 2.345
C -0.831 -0.998 0.674
H -1.811 -2.013 -4.169
C 1.647 2.389 1.904
H 0.145 -2.155 2.203
H -1.957 -0.567 -5.192
H 3.276 1.246 2.689
H 0.847 1.417 0.183
C -1.571 -0.496 -1.977
C -1.703 0.052 0.363
O 1.289 3.425 2.413

Structure: COc1ccc(COC(=S)CC(C)=O)cc1

20
C6H10N2O2
H -0.647 2.141 -2.716
N 0.193 2.617 -0.933
C -0.552 0.528 -1.353
O 0.045 -0.559 0.719
C 0.627 -1.621 2.751
H -2.249 -0.357 -2.298
O -0.645 -0.655 -3.461
H 0.088 0.454 2.512
N -0.411 1.801 -1.802
H -1.095 -1.490 -1.596
C -0.006 0.533 -0.085
C -1.188 -0.554 -2.149
C 0.440 1.853 0.133
H -0.395 -1.967 2.885
H 1.078 -1.480 3.732
H 0.292 -0.847 -3.377
H 0.922 2.280 0.994
C 0.647 -0.323 1.985
H 1.187 -2.386 2.218
H 1.671 0.033 1.839

Structure: CCOc1cn[nH]c1CO

27
C7H15NO3S
H -1.590 2.009 -1.270
S -2.871 0.052 -1.546
H 0.911 -1.715 1.559
H 1.046 -0.238 2.550
H -0.609 0.628 -1.877
C 1.833 -0.039 0.553
O -2.728 -1.126 -2.352
O -0.504 -0.238 1.273
C 1.776 1.482 0.556
H 2.080 1.873 1.529
H 3.963 -0.135 0.190
H 1.559 -0.414 -0.435
H 2.448 1.896 -0.195
H -3.299 -1.155 0.364
N -0.617 -1.931 -0.270
C -2.540 -0.404 0.145
C 0.852 -0.628 1.551
H -1.267 -2.319 -0.947
H 0.770 1.846 0.350
C 3.232 -0.537 0.891
O -4.102 0.783 -1.555
H -2.706 0.472 0.766
H 3.523 -0.218 1.894
C -1.150 -0.958 0.338
H 3.288 -1.625 0.851
H -1.741 1.478 -2.967
C -1.555 1.158 -1.944

Structure: CC(C)COC(=N)CS(C)(=O)=O